# Calculated conformers (gas phase, atoms numbered as in the SMILES, hydrogens last, ±0.4 kJ/mol)

## C[Si](C)(CS(N)(=O)=O)[C@H](C[C@@H]1CCSO1)Cn1cnnn1

conformer: shape | relative energy (kJ/mol)
1: C1-Si2-C4-S5 -178°; Si2-C4-S5-N6 -175°; C4-S5-N6-H30 125°; C1-Si2-C9-C10 -158°; Si2-C9-C10-C11 141° | 0.00
2: C1-Si2-C4-S5 164°; Si2-C4-S5-N6 160°; C4-S5-N6-H30 141°; C1-Si2-C9-C10 50°; Si2-C9-C10-C11 111° | 1.73
3: C1-Si2-C4-S5 -58°; Si2-C4-S5-N6 -178°; C4-S5-N6-H30 110°; C1-Si2-C9-C10 -70°; Si2-C9-C10-C11 169° | 3.17
4: C1-Si2-C4-S5 36°; Si2-C4-S5-N6 169°; C4-S5-N6-H30 -115°; C1-Si2-C9-C10 40°; Si2-C9-C10-C11 160° | 5.17
5: C1-Si2-C4-S5 28°; Si2-C4-S5-N6 -70°; C4-S5-N6-H30 -128°; C1-Si2-C9-C10 70°; Si2-C9-C10-C11 -51° | 5.37

## CC(C)[C@H]1CC[C@H]1CO

1: C1-C2-C4-C5 -177°; C6-C7-C8-O9 -69°; C7-C8-O9-H25 -59° | 0.00
2: C1-C2-C4-C5 56°; C6-C7-C8-O9 176°; C7-C8-O9-H25 176° | 0.57
3: C1-C2-C4-C5 59°; C6-C7-C8-O9 41°; C7-C8-O9-H25 72° | 4.28
4: C1-C2-C4-C5 -173°; C6-C7-C8-O9 -172°; C7-C8-O9-H25 -55° | 7.55
5: C1-C2-C4-C5 64°; C6-C7-C8-O9 -63°; C7-C8-O9-H25 56° | 7.66